**Bonds broken and formed (calculated, isolated molecules, 298.15 K, bond dissociation enthalpies in kJ/mol, ±2 kJ/mol)**

CSC1CCN(SC)CC1 + C (methane) -> CSC (dimethyl sulfide) + CSN1CCCCC1
Broken: S-C in CSC1CCN(SC)CC1 300, C-H in C (methane) 438
Formed: S-C in CSC (dimethyl sulfide) 304, C-H in CSN1CCCCC1 416
ΔH = 738 - 720 = 18 kJ/mol